Conformers, computed (gas phase, atoms numbered as in the SMILES, hydrogens last, from a machine-learned potential, ±0.1 kcal/mol):

N#C[C@H]1N[C@@H]1C=O

| conformer | shape | ΔE (kcal/mol) |
| --- | --- | --- |
| 1 | N4-C5-C6-O7 -16° | 0.00 |
| 2 | N4-C5-C6-O7 155° | 1.42 |

C=C[C@H](OC/C=C/CC#N)OC(C)=O

| conformer | shape | ΔE (kcal/mol) |
| --- | --- | --- |
| 1 | C1-C2-C3-O4 -130°; C2-C3-O4-C5 153°; C3-O4-C5-C6 60°; O4-C5-C6-C7 -116°; C6-C7-C8-C9 -2° | 0.00 |
| 2 | C1-C2-C3-O4 -124°; C2-C3-O4-C5 170°; C3-O4-C5-C6 94°; O4-C5-C6-C7 -133°; C6-C7-C8-C9 -122° | 0.68 |
| 3 | C1-C2-C3-O4 -9°; C2-C3-O4-C5 167°; C3-O4-C5-C6 95°; O4-C5-C6-C7 -132°; C6-C7-C8-C9 -121° | 0.78 |
| 4 | C1-C2-C3-O4 -127°; C2-C3-O4-C5 169°; C3-O4-C5-C6 -171°; O4-C5-C6-C7 -124°; C6-C7-C8-C9 0° | 1.84 |
| 5 | C1-C2-C3-O4 -125°; C2-C3-O4-C5 171°; C3-O4-C5-C6 -174°; O4-C5-C6-C7 0°; C6-C7-C8-C9 121° | 1.96 |

CC#CCC[C@H](Br)c1ccc(Cl)cc1

| conformer | shape | ΔE (kcal/mol) |
| --- | --- | --- |
| 1 | C3-C4-C5-C6 58°; C4-C5-C6-Br7 -177°; C5-C6-C8-C9 62° | 0.00 |
| 2 | C3-C4-C5-C6 -58°; C4-C5-C6-Br7 -64°; C5-C6-C8-C9 -119° | 0.32 |
| 3 | C3-C4-C5-C6 -58°; C4-C5-C6-Br7 -63°; C5-C6-C8-C9 -120° | 0.32 |
| 4 | C3-C4-C5-C6 179°; C4-C5-C6-Br7 -176°; C5-C6-C8-C9 55° | 1.27 |
| 5 | C3-C4-C5-C6 -177°; C4-C5-C6-Br7 -64°; C5-C6-C8-C9 57° | 1.34 |

NS(=O)(=O)C1CCNCC1

| conformer | shape | ΔE (kcal/mol) |
| --- | --- | --- |
| 1 | H11-N1-S2-O3 -129°; N1-S2-C5-C6 -63°; S2 on C5 equatorial | 0.00 |
| 2 | H11-N1-S2-O3 -130°; N1-S2-C5-C6 -60°; S2 on C5 equatorial | 0.33 |
| 3 | H11-N1-S2-O3 -3°; N1-S2-C5-C6 -176°; S2 on C5 equatorial | 0.69 |
| 4 | H11-N1-S2-O3 -129°; N1-S2-C5-C6 63°; S2 on C5 equatorial | 0.71 |
| 5 | H11-N1-S2-O3 5°; N1-S2-C5-C6 172°; S2 on C5 axial | 1.96 |

CN(C)C(=O)[C@H]1CNCCCO1

| conformer | shape | ΔE (kcal/mol) |
| --- | --- | --- |
| 1 | C1-N2-C4-O5 -5°; N2-C4-C6-C7 167° | 0.00 |
| 2 | C1-N2-C4-O5 -175°; N2-C4-C6-C7 172° | 0.60 |
| 3 | C1-N2-C4-O5 1°; N2-C4-C6-C7 -86° | 0.67 |
| 4 | C1-N2-C4-O5 -171°; N2-C4-C6-C7 -83° | 1.15 |
| 5 | C1-N2-C4-O5 1°; N2-C4-C6-C7 -85° | 1.82 |

CO[C@](O)(CBr)S(C)(=O)=O

| conformer | shape | ΔE (kcal/mol) |
| --- | --- | --- |
| 1 | C1-O2-C3-O4 62°; O2-C3-O4-H14 76°; O2-C3-C5-Br6 -45°; O2-C3-S7-C8 31°; hydrogen bond O4-H···O9 2.05 Å | 0.00 |
| 2 | C1-O2-C3-O4 -38°; O2-C3-O4-H14 90°; O2-C3-C5-Br6 -50°; O2-C3-S7-C8 28°; hydrogen bond O4-H···O9 2.02 Å | 1.26 |
| 3 | C1-O2-C3-O4 -32°; O2-C3-O4-H14 86°; O2-C3-C5-Br6 66°; O2-C3-S7-C8 30°; hydrogen bond O4-H···O9 2.08 Å | 2.14 |
| 4 | C1-O2-C3-O4 -52°; O2-C3-O4-H14 -78°; O2-C3-C5-Br6 70°; O2-C3-S7-C8 -95° | 3.08 |